# Electron affinities of radicals (calculated, gas phase, 298.15 K, machine-learned potential, ±0.5 kcal/mol)

| radical | anion | electron affinity (kcal/mol) |
| --- | --- | --- |
| C#CN[CH]C(=O)O | C#CN[CH-]C(=O)O | 34.2 |
| [CH2]C(=O)OCNC(=O)OCS | [CH2-]C(=O)OCNC(=O)OCS | 51.4 |
| CC(=O)OCNC(=O)OC[S] | CC(=O)OCNC(=O)OC[S-] | 56.8 |
| [C]#CNCC(=O)O | [C-]#CNCC(=O)O | 57.9 |
| C#C[N]CC(=O)O | C#C[N-]CC(=O)O | 59.8 |
| CCC[N]C(=O)NCC(F)(F)F | CCC[N-]C(=O)NCC(F)(F)F | 63.5 |
| CCCNC(=O)[N]CC(F)(F)F | CCCNC(=O)[N-]CC(F)(F)F | 66.7 |
| CC(=O)OC[N]C(=O)OCS | CC(=O)OC[N-]C(=O)OCS | 77.6 |